Calculated electron affinities of radicals (gas phase, 298.15 K, ±1.8 kJ/mol)

radical,anion,electron affinity (kJ/mol)
[O]OCC1CC1,[O-]OCC1CC1,124.3
[O]OCC1CCC1,[O-]OCC1CCC1,125.8
[O]OCF,[O-]OCF,173.9
[O]OCCl,[O-]OCCl,199.6
[O]OCOC(F)(F)F,[O-]OCOC(F)(F)F,200.2